**Calculated conformers (gas phase, atoms numbered as in the SMILES, hydrogens last, ±0.004 eV)**

CC(=O)N[C@H]1CC[C@H](OC(F)(F)F)CC1:

| conformer | shape | ΔE (eV) |
| --- | --- | --- |
| 1 | C1-C2-N4-C5 177°; C2-N4-C5-C6 160°; C7-C8-O9-C10 133°; C8-O9-C10-F11 -63°; N4 on C5 equatorial; O9 on C8 equatorial | 0.000 |
| 2 | C1-C2-N4-C5 177°; C2-N4-C5-C6 160°; C7-C8-O9-C10 171°; C8-O9-C10-F11 -43°; N4 on C5 equatorial; O9 on C8 equatorial | 0.035 |
| 3 | C1-C2-N4-C5 177°; C2-N4-C5-C6 75°; C7-C8-O9-C10 108°; C8-O9-C10-F11 -178°; N4 on C5 axial; O9 on C8 axial | 0.045 |
| 4 | C1-C2-N4-C5 -178°; C2-N4-C5-C6 -63°; C7-C8-O9-C10 106°; C8-O9-C10-F11 -57°; N4 on C5 equatorial; O9 on C8 equatorial | 0.055 |
| 5 | C1-C2-N4-C5 12°; C2-N4-C5-C6 87°; C7-C8-O9-C10 134°; C8-O9-C10-F11 -63°; N4 on C5 equatorial; O9 on C8 equatorial | 0.126 |

CC(C)CNc1cccc(F)c1:

| conformer | shape | ΔE (eV) |
| --- | --- | --- |
| 1 | C1-C2-C4-N5 -175°; C2-C4-N5-C6 65°; C4-N5-C6-C7 -161° | 0.000 |
| 2 | C1-C2-C4-N5 -64°; C2-C4-N5-C6 -177°; C4-N5-C6-C7 163° | 0.011 |
| 3 | C1-C2-C4-N5 -63°; C2-C4-N5-C6 -89°; C4-N5-C6-C7 -167° | 0.014 |
| 4 | C1-C2-C4-N5 -65°; C2-C4-N5-C6 178°; C4-N5-C6-C7 -166° | 0.043 |
| 5 | C1-C2-C4-N5 -175°; C2-C4-N5-C6 -113°; C4-N5-C6-C7 -158° | 0.051 |

O=C(Nc1cccnc1)N[C@@H](O)C[C@@H]1Cc2cncnc2C1:

| conformer | shape | ΔE (eV) |
| --- | --- | --- |
| 1 | O1-C2-N3-C4 -5°; C2-N3-C4-C5 5°; O1-C2-N10-C11 8°; C2-N10-C11-O12 59°; N10-C11-O12-H30 -64°; hydrogen bond O12-H···O1 2.17 Å | 0.000 |
| 2 | O1-C2-N3-C4 -6°; C2-N3-C4-C5 8°; O1-C2-N10-C11 8°; C2-N10-C11-O12 62°; N10-C11-O12-H30 -65°; hydrogen bond O12-H···O1 2.23 Å | 0.030 |
| 3 | O1-C2-N3-C4 -2°; C2-N3-C4-C5 -4°; O1-C2-N10-C11 155°; C2-N10-C11-O12 75°; N10-C11-O12-H30 53°; hydrogen bond N3-H···O12 2.07 Å | 0.049 |
| 4 | O1-C2-N3-C4 -3°; C2-N3-C4-C5 180°; O1-C2-N10-C11 7°; C2-N10-C11-O12 60°; N10-C11-O12-H30 -65°; hydrogen bond O12-H···O1 2.19 Å | 0.059 |
| 5 | O1-C2-N3-C4 178°; C2-N3-C4-C5 60°; O1-C2-N10-C11 10°; C2-N10-C11-O12 57°; N10-C11-O12-H30 -64°; hydrogen bond O12-H···O1 2.17 Å | 0.065 |